Calculated conformers (gas phase, atoms numbered as in the SMILES, hydrogens last, ±0.4 kJ/mol):

NC(=O)NC(=O)NCCl

conformer,shape,ΔE (kJ/mol)
1,H10-N1-C2-O3 -159°; N1-C2-N4-C5 179°; C2-N4-C5-O6 178°; N4-C5-N7-C8 172°; C5-N7-C8-Cl9 -88°; hydrogen bond N7-H···O3 1.88 Å,0.0
2,H10-N1-C2-O3 -1°; N1-C2-N4-C5 -2°; C2-N4-C5-O6 0°; N4-C5-N7-C8 -168°; C5-N7-C8-Cl9 84°; hydrogen bond N1-H···O6 1.93 Å,1.2
3,H10-N1-C2-O3 -8°; N1-C2-N4-C5 -9°; C2-N4-C5-O6 -3°; N4-C5-N7-C8 -3°; C5-N7-C8-Cl9 75°; hydrogen bond N1-H···O6 1.92 Å,5.7

NC(=O)NC(=O)NCc1ccccc1

conformer,shape,ΔE (kJ/mol)
1,H15-N1-C2-O3 6°; N1-C2-N4-C5 5°; C2-N4-C5-O6 0°; N4-C5-N7-C8 171°; C5-N7-C8-C9 -90°; hydrogen bond N1-H···O6 1.92 Å,0.0
2,H15-N1-C2-O3 -156°; N1-C2-N4-C5 177°; C2-N4-C5-O6 -175°; N4-C5-N7-C8 -175°; C5-N7-C8-C9 91°; hydrogen bond N7-H···O3 1.89 Å,0.2
3,H15-N1-C2-O3 -13°; N1-C2-N4-C5 -180°; C2-N4-C5-O6 178°; N4-C5-N7-C8 175°; C5-N7-C8-C9 -90°; hydrogen bond N7-H···O3 1.90 Å,0.3
4,H15-N1-C2-O3 13°; N1-C2-N4-C5 -180°; C2-N4-C5-O6 -179°; N4-C5-N7-C8 -174°; C5-N7-C8-C9 87°; hydrogen bond N7-H···O3 1.90 Å,0.3
5,H15-N1-C2-O3 7°; N1-C2-N4-C5 7°; C2-N4-C5-O6 -1°; N4-C5-N7-C8 15°; C5-N7-C8-C9 -75°; hydrogen bond N1-H···O6 1.90 Å,3.1

NC(=O)NC(=O)Nc1ccc(N)cc1

conformer,shape,ΔE (kJ/mol)
1,H15-N1-C2-O3 -178°; N1-C2-N4-C5 -1°; C2-N4-C5-O6 -1°; N4-C5-N7-C8 2°; C5-N7-C8-C9 -74°; hydrogen bond N1-H···O6 1.90 Å,0.0
2,H15-N1-C2-O3 -13°; N1-C2-N4-C5 179°; C2-N4-C5-O6 -180°; N4-C5-N7-C8 178°; C5-N7-C8-C9 -178°; hydrogen bond N7-H···O3 1.85 Å,1.7
3,H15-N1-C2-O3 0°; N1-C2-N4-C5 -1°; C2-N4-C5-O6 1°; N4-C5-N7-C8 -177°; C5-N7-C8-C9 -19°; hydrogen bond N1-H···O6 1.92 Å,7.1

NC(=O)NC(N)=O

conformer,shape,ΔE (kJ/mol)
1,H8-N1-C2-O3 4°; N1-C2-N4-C5 4°; C2-N4-C5-N6 178°; N4-C5-N6-H11 169°; hydrogen bond N1-H···O7 1.92 Å,0.0
2,H8-N1-C2-O3 -149°; N1-C2-N4-C5 10°; C2-N4-C5-N6 9°; N4-C5-N6-H11 32°,20.4

NC(=O)N[C@H]1CO1

conformer,shape,ΔE (kJ/mol)
1,H8-N1-C2-O3 -12°; N1-C2-N4-C5 17°; C2-N4-C5-C6 -149°,0.0
2,H8-N1-C2-O3 -152°; N1-C2-N4-C5 167°; C2-N4-C5-C6 115°,8.5
3,H8-N1-C2-O3 156°; N1-C2-N4-C5 -20°; C2-N4-C5-C6 92°,12.0

NC(=O)NCC(=O)O

conformer,shape,ΔE (kJ/mol)
1,H9-N1-C2-O3 152°; N1-C2-N4-C5 -169°; C2-N4-C5-C6 156°; N4-C5-C6-O7 -4°; C5-C6-O8-H14 180°,0.0
2,H9-N1-C2-O3 -152°; N1-C2-N4-C5 -179°; C2-N4-C5-C6 -75°; N4-C5-C6-O7 -121°; C5-C6-O8-H14 0°; hydrogen bond O8-H···O3 1.76 Å,1.4
3,H9-N1-C2-O3 153°; N1-C2-N4-C5 -166°; C2-N4-C5-C6 82°; N4-C5-C6-O7 11°; C5-C6-O8-H14 -179°,1.9
4,H9-N1-C2-O3 17°; N1-C2-N4-C5 -168°; C2-N4-C5-C6 -80°; N4-C5-C6-O7 -123°; C5-C6-O8-H14 0°; hydrogen bond O8-H···O3 1.75 Å,3.0
5,H9-N1-C2-O3 16°; N1-C2-N4-C5 166°; C2-N4-C5-C6 -89°; N4-C5-C6-O7 -6°; C5-C6-O8-H14 179°,3.5